Computed vibrations (isolated molecules, harmonic):

C=CCCOC(=S)Cc1ccc(C(F)(F)F)cc1, C13H13F3OS

Vibrational wavenumbers, cm⁻¹: 8, 14, 34, 43, 47, 79, 81, 115, 150, 162, 218, 245, 270, 318, 331, 378, 397, 404, 411, 419, 455, 505, 559, 584, 587, 604, 644, 646, 667, 723, 760, 785, 834, 854, 860, 863, 886, 944, 948, 975, 989, 991, 1010, 1030, 1039, 1071, 1090, 1122, 1145, 1171, 1182, 1205, 1208, 1221, 1241, 1258, 1276, 1310, 1323, 1336, 1346, 1357, 1360, 1365, 1427, 1450, 1458, 1481, 1482, 1498, 1558, 1631, 1668, 1696, 3032, 3068, 3074, 3102, 3135, 3138, 3144, 3145, 3184, 3187, 3204, 3216, 3235
Zero-point energy: 148.2 kcal/mol
Entropy at 298.15 K (vibrations below 60 cm^-1 counted as 60): 565.8 J/(mol K)
Rotational constants (GHz): 0.705, 0.210, 0.188

O=CC(=O)C(=O)c1ccc(C(F)(F)F)cc1, C10H5F3O3

Vibrational wavenumbers, cm⁻¹: 6, 28, 37, 70, 103, 108, 149, 175, 189, 250, 294, 319, 363, 402, 410, 480, 494, 508, 548, 586, 601, 629, 643, 715, 732, 794, 798, 859, 878, 942, 986, 1001, 1006, 1036, 1090, 1130, 1186, 1187, 1211, 1214, 1328, 1340, 1346, 1359, 1366, 1443, 1553, 1626, 1666, 1729, 1759, 1774, 2988, 3204, 3208, 3217, 3222
Zero-point energy: 83.3 kcal/mol
Entropy at 298.15 K (vibrations below 60 cm^-1 counted as 60): 504.4 J/(mol K)
Rotational constants (GHz): 1.408, 0.224, 0.215

O=C(Nc1nc(CO)cs1)c1ccncn1, C9H8N4O2S

Vibrational wavenumbers, cm⁻¹: 38, 42, 61, 79, 91, 147, 166, 186, 237, 298, 312, 350, 370, 398, 402, 470, 478, 556, 602, 639, 676, 678, 696, 715, 731, 743, 766, 813, 860, 885, 920, 987, 995, 1004, 1011, 1026, 1076, 1082, 1143, 1162, 1184, 1211, 1217, 1297, 1312, 1327, 1358, 1368, 1420, 1430, 1480, 1507, 1512, 1584, 1593, 1605, 1634, 1746, 3014, 3116, 3188, 3201, 3232, 3254, 3567, 3808
Zero-point energy: 108.7 kcal/mol
Entropy at 298.15 K (vibrations below 60 cm^-1 counted as 60): 498.3 J/(mol K)
Rotational constants (GHz): 1.246, 0.216, 0.186

O=C(Oc1ccccc1)c1noc([N+](=O)[O-])n1, C9H5N3O5

Vibrational wavenumbers, cm⁻¹: 16, 28, 32, 47, 66, 134, 145, 195, 258, 279, 302, 397, 416, 445, 490, 512, 542, 608, 621, 624, 647, 698, 757, 784, 805, 821, 840, 841, 864, 930, 941, 983, 1005, 1008, 1021, 1034, 1045, 1097, 1174, 1177, 1195, 1244, 1289, 1325, 1350, 1375, 1417, 1493, 1509, 1530, 1617, 1632, 1644, 1652, 1829, 3191, 3200, 3210, 3217, 3222
Zero-point energy: 89.7 kcal/mol
Entropy at 298.15 K (vibrations below 60 cm^-1 counted as 60): 496.9 J/(mol K)
Rotational constants (GHz): 2.077, 0.180, 0.171

C=CCC(=O)O/N=C/OC(C)=O, C7H9NO4

Vibrational wavenumbers, cm⁻¹: 14, 26, 49, 77, 84, 90, 95, 145, 181, 246, 268, 378, 381, 412, 461, 547, 588, 592, 610, 654, 768, 895, 926, 941, 954, 966, 982, 1011, 1020, 1023, 1073, 1123, 1166, 1209, 1244, 1250, 1320, 1330, 1359, 1413, 1455, 1471, 1479, 1485, 1700, 1700, 1835, 1851, 3034, 3069, 3111, 3144, 3146, 3184, 3190, 3203, 3242
Zero-point energy: 98.9 kcal/mol
Entropy at 298.15 K (vibrations below 60 cm^-1 counted as 60): 490.4 J/(mol K)
Rotational constants (GHz): 3.671, 0.282, 0.268

CC(=O)[C@H]1[C@H]2CCSC[C@H]2NCCC[C@@H]1C(F)(F)[Si](C)(C)C, C16H29F2NOSSi

Vibrational wavenumbers, cm⁻¹: 16, 24, 43, 77, 95, 104, 115, 121, 136, 142, 146, 156, 161, 164, 175, 180, 187, 196, 200, 216, 220, 249, 262, 281, 285, 305, 312, 334, 346, 366, 380, 414, 441, 476, 500, 528, 568, 592, 612, 634, 645, 659, 668, 683, 688, 707, 711, 731, 752, 772, 773, 800, 815, 848, 856, 868, 869, 874, 894, 924, 953, 956, 974, 984, 1003, 1012, 1020, 1040, 1045, 1069, 1083, 1102, 1106, 1118, 1138, 1161, 1180, 1185, 1200, 1215, 1225, 1247, 1254, 1276, 1287, 1291, 1292, 1296, 1299, 1307, 1310, 1330, 1342, 1351, 1360, 1361, 1389, 1395, 1397, 1408, 1416, 1436, 1457, 1461, 1461, 1469, 1469, 1470, 1472, 1476, 1478, 1486, 1486, 1493, 1504, 1510, 1515, 1768, 2949, 2957, 2965, 3027, 3031, 3033, 3035, 3039, 3042, 3044, 3056, 3058, 3060, 3062, 3070, 3100, 3104, 3109, 3110, 3111, 3113, 3113, 3114, 3114, 3116, 3125, 3130, 3161, 3556
Zero-point energy: 272.5 kcal/mol
Entropy at 298.15 K (vibrations below 60 cm^-1 counted as 60): 695.6 J/(mol K)
Rotational constants (GHz): 0.432, 0.155, 0.136